**Computed acidities (isolated molecules, 298.15 K, from a machine-learned potential, ±2 kJ/mol)**

**CS(=O)C=C=Cc1ccc(C#N)cc1**

| ion formed | atom | deprotonation enthalpy (kJ/mol) |
| --- | --- | --- |
| [CH2-]S(=O)C=C=Cc1ccc(C#N)cc1 | C | 1508 |

**CC(=O)OCS(C)(=O)=O**

| ion formed | atom | deprotonation enthalpy (kJ/mol) |
| --- | --- | --- |
| [CH2-]C(=O)OCS(C)(=O)=O | C | 1475 |
| [CH2-]S(=O)(=O)COC(C)=O | C | 1509 |
| CC(=O)O[CH-]S(C)(=O)=O | C | 1519 |

**O=C(NCCl)c1cccc(F)c1**

| ion formed | atom | deprotonation enthalpy (kJ/mol) |
| --- | --- | --- |
| O=C([N-]CCl)c1cccc(F)c1 | N | 1417 |